Distorted molecules: calculated positions (Å) and forces (eV/Å, ±0.009); atoms in the order of the SMILES, hydrogens last

C=C[C@@H](C=O)S/C=C\OC

Energy above the relaxed shape: 10.182 eV

{"atoms": ["C", "C", "C", "C", "O", "S", "C", "C", "O", "C", "H", "H", "H", "H", "H", "H", "H", "H", "H", "H"],
 "positions": [[-1.405, -2.863, 2.45], [-0.82, -1.662, 2.326], [-1.165, -0.872, 1.151], [-1.625, 0.482, 1.78], [-2.599, 1.12, 1.232], [0.484, -0.395, 0.321], [-0.241, 0.951, -0.862], [0.559, 1.365, -1.88], [2.034, 0.693, -1.62], [2.681, 1.383, -2.847], [-1.086, -3.579, 3.317], [-2.0, -3.457, 1.559], [-0.17, -1.299, 3.167], [-1.584, -1.212, 0.459], [-1.183, 1.178, 2.52], [-1.002, 1.162, -0.846], [0.412, 1.945, -2.422], [3.713, 0.874, -2.766], [2.662, 2.53, -3.047], [2.374, 1.054, -3.889]],
 "forces": [[0.275, -3.584, -0.269], [-0.382, -2.14, 0.789], [8.962, 8.562, 11.431], [-4.143, 2.915, -3.958], [2.533, -2.361, 1.457], [-1.711, 1.953, -1.156], [26.275, -7.913, -1.675], [5.837, -19.361, 19.884], [-3.407, 4.871, -4.933], [2.484, -1.809, -0.583], [-0.919, 1.54, -1.536], [1.389, 2.012, 2.358], [-0.725, -0.033, -1.225], [-7.521, -5.182, -9.636], [0.918, -1.647, 0.265], [-24.885, 6.582, 1.386], [-3.341, 16.063, -15.644], [-1.146, 1.728, -0.201], [0.144, -1.753, 1.737], [-0.637, -0.444, 1.507]]}

C/N=C(\CN)CC#N

Energy above the relaxed shape: 2.485 eV

{"atoms": ["C", "N", "C", "C", "N", "C", "C", "N", "H", "H", "H", "H", "H", "H", "H", "H", "H"],
 "positions": [[-2.336, 0.767, -0.595], [-1.501, 0.403, 0.606], [-0.28, 0.103, 0.449], [0.506, 0.093, -0.791], [2.069, -0.12, -0.866], [0.571, -0.017, 1.626], [1.13, -1.472, 1.834], [1.58, -2.464, 1.681], [-1.905, 1.612, -1.167], [-2.304, -0.07, -1.194], [-3.307, 0.931, -0.319], [-0.076, -0.847, -1.498], [0.317, 1.011, -1.586], [2.442, 0.056, -1.779], [1.983, -1.084, -0.576], [1.534, 0.652, 1.674], [0.04, 0.179, 2.59]],
 "forces": [[3.563, 0.442, 1.002], [-1.1, 0.703, -0.569], [0.932, 1.494, -0.178], [-0.257, -0.207, -7.536], [-3.684, 0.079, 2.769], [2.638, -1.53, 4.409], [-3.758, 9.257, -0.388], [3.149, -7.293, -0.67], [-0.234, -0.309, 0.455], [-0.108, -1.804, -1.768], [-2.202, 0.674, 0.92], [1.595, 2.347, 1.814], [0.023, -1.905, 2.451], [-0.409, -0.453, -0.413], [1.72, -0.413, -0.586], [-1.911, -1.163, -0.684], [0.042, 0.079, -1.028]]}

CSc1ccc(-c2ccc([N+](=O)[O-])cc2)[nH]1

Energy above the relaxed shape: 11.892 eV

{"atoms": ["C", "S", "C", "C", "C", "C", "C", "C", "C", "C", "N", "O", "O", "C", "C", "N", "H", "H", "H", "H", "H", "H", "H", "H", "H", "H"],
 "positions": [[4.204, -2.766, -0.016], [4.153, -0.991, -0.828], [2.865, -0.347, -0.079], [2.661, 0.221, 1.435], [1.355, 0.666, 1.383], [0.676, 0.366, 0.397], [-0.606, 0.375, 0.014], [-1.251, 0.563, -1.228], [-2.629, 0.741, -1.51], [-3.393, 0.851, -0.606], [-4.857, 1.006, -1.113], [-5.666, 1.264, 0.276], [-5.154, 1.258, -2.124], [-2.917, 0.849, 0.692], [-1.584, 0.825, 1.11], [1.319, -0.302, -0.45], [4.897, -3.232, -0.865], [4.305, -2.824, 1.04], [3.07, -3.218, -0.288], [3.54, 0.211, 2.106], [0.885, 1.115, 2.399], [-0.246, 0.566, -2.186], [-2.746, 0.741, -2.538], [-3.831, 1.015, 1.435], [-1.232, 0.55, 2.079], [1.296, -0.556, -1.384]],
 "forces": [[-2.801, -0.679, -5.447], [1.454, -2.465, -0.12], [-6.418, 2.965, 6.428], [2.16, -1.796, -5.978], [3.496, 4.043, 13.727], [-3.658, -1.777, -5.913], [-10.056, 5.111, 1.499], [6.186, -0.971, -2.147], [11.469, -1.7, -9.502], [-8.768, 0.812, 7.112], [1.819, -0.346, 17.166], [1.7, -1.036, -5.034], [-3.057, 1.813, -9.902], [-2.876, 1.317, 5.197], [-0.275, -3.16, -3.797], [11.397, -3.614, -2.852], [-0.98, 0.375, 2.759], [0.928, 0.124, 0.584], [3.042, 1.176, 0.786], [-1.163, 0.474, -0.229], [0.996, -0.858, -2.695], [-3.786, -0.038, 2.346], [-1.183, 0.212, -1.768], [2.381, -0.481, -1.257], [-0.454, 0.692, 0.916], [-1.556, -0.194, -1.879]]}

CN(C)[C@@H]1CN1[N+](=O)[O-]

Energy above the relaxed shape: 0.462 eV

{"atoms": ["C", "N", "C", "C", "C", "N", "N", "O", "O", "H", "H", "H", "H", "H", "H", "H", "H", "H"],
 "positions": [[1.603, -1.109, 0.327], [1.132, 0.224, -0.046], [1.285, 0.571, -1.408], [-0.198, 0.571, 0.449], [-0.917, -0.084, 1.485], [-1.271, -0.357, 0.175], [-2.487, 0.257, -0.3], [-2.477, 0.674, -1.422], [-3.411, 0.289, 0.467], [0.963, -1.856, -0.117], [2.566, -1.205, -0.008], [1.595, -1.218, 1.442], [0.945, 1.564, -1.612], [0.701, -0.15, -2.054], [2.353, 0.494, -1.688], [-0.411, 1.612, 0.234], [-0.514, -0.937, 1.997], [-1.625, 0.503, 2.053]],
 "forces": [[-2.439, 1.035, 1.432], [-1.009, 0.68, 2.661], [0.393, -1.729, -1.543], [3.053, 0.85, -2.318], [-0.575, -0.345, 3.48], [-1.512, -0.842, -3.059], [0.69, -0.12, 0.711], [0.317, 0.155, -1.056], [-0.834, -0.126, 0.767], [-0.148, -0.63, -0.141], [2.343, -0.358, -0.812], [0.026, 0.099, -1.01], [-0.234, 0.618, -0.01], [0.459, 0.693, 0.183], [-0.558, 0.077, 0.082], [-0.16, -0.029, 0.148], [0.097, -0.097, 0.284], [0.093, 0.07, 0.202]]}